# Isomers of C12H8N4O, computed (isolated molecules, 298.15 K, machine-learned potential, ±0.03 eV)

| isomer | ΔH relative to the lowest isomer listed (eV) |
| --- | --- |
| C#Cc1cc(C#CNCc2ncncn2)co1 | 2.743 |
| C#Cc1nnnc2cc3c(cc12)OCN3C=C | 2.519 |
| C(=N/c1ccccc1)/c1ccc2nnoc2n1 | 0.462 |
| c1ccc(Oc2cccc3cnnnc23)nc1 | 0.244 |
| C(=N\c1cnc2ccccc2n1)/c1ccno1 | 0.018 |
| c1ccc2oc(/N=N/c3ccncn3)cc2c1 | 0.000 |